# Computed bonds broken and formed (isolated molecules, 298.15 K, bond dissociation enthalpies in kcal/mol, machine-learned potential, ±0.6 kcal/mol)

C=Cc1ccc2cc(CN)oc2c1 + S → NCS + C=Cc1ccc2ccoc2c1; broken C-C in C=Cc1ccc2cc(CN)oc2c1 105.1, S-H in S 90.9; formed C-S in NCS 69.1, C-H in C=Cc1ccc2ccoc2c1 119.5; ΔH 196.0 - 188.6 = 7.4 kcal/mol

C=Cc1ccc2cc(CO)oc2c1 + Cl → OCCl + C=Cc1ccc2ccoc2c1; broken C-C in C=Cc1ccc2cc(CO)oc2c1 108.0, Cl-H in Cl 103.0; formed C-Cl in OCCl 83.2, C-H in C=Cc1ccc2ccoc2c1 119.5; ΔH 211.0 - 202.7 = 8.3 kcal/mol